Acidities, computed (gas phase, 298.15 K, machine-learned potential, ±1.8 kJ/mol)

CSCC(O)CN:

| ion formed | atom | deprotonation enthalpy (kJ/mol) |
| --- | --- | --- |
| CSCC([O-])CN | O | 1527 |

CSCCCN:

| ion formed | atom | deprotonation enthalpy (kJ/mol) |
| --- | --- | --- |
| CSCCC[NH-] | N | 1639 |